# Computed reaction enthalpies from bond strengths (isolated molecules, 298.15 K, bond dissociation enthalpies in kcal/mol, machine-learned potential, ±0.5 kcal/mol)

Cc1ccnc(Br)c1 + CCl → C + ClCc1ccnc(Br)c1: ΔH -1.3 kcal/mol
  broken: H-C in Cc1ccnc(Br)c1 91.1, C-Cl in CCl 83.6
  formed: H-C in C 104.7, C-Cl in ClCc1ccnc(Br)c1 71.3

c1cc2c(nn1)OCN2 + ClCl → Clc1cnnc2c1NCO2 + Cl: ΔH -28.6 kcal/mol
  broken: C-H in c1cc2c(nn1)OCN2 112.9, Cl-Cl in ClCl 57.8
  formed: C-Cl in Clc1cnnc2c1NCO2 96.3, H-Cl in Cl 103.0

COC(=O)CCCCl + S → SCCCCl + COC=O: ΔH 10.9 kcal/mol
  broken: C-C in COC(=O)CCCCl 94.9, S-H in S 90.9
  formed: C-S in SCCCCl 75.5, C-H in COC=O 99.4